## Tautomeric equilibria, computed (gas phase, 298.15 K, ±0.018 to 0.04 eV)

| tautomer A | tautomer B | ΔH (A to B) (eV) | ΔG (A to B) (eV) |
| --- | --- | --- | --- |
| CC(=O)c1ccc(O)o1 | C=C(O)C1C=CC(=O)O1 | 0.148 | 0.185 |
| CC(=O)c1ccc(O)o1 | CC(=O)C1=CCC(=O)O1 | -0.329 | -0.326 |
| CC(=O)c1ccc(O)o1 | CC(O)=C1C=CC(=O)O1 | -0.301 | -0.264 |
| CC(=O)c1ccc(O)o1 | CC(=O)C1C=CC(=O)O1 | -0.351 | -0.337 |
| COc1[nH]ncc1CO | COc1n[nH]cc1CO | -0.133 | -0.154 |
| COc1cc(C(F)(F)F)n[nH]1 | COc1cc(C(F)(F)F)[nH]n1 | -0.048 | -0.050 |
| Cc1nnc(S(=O)(=O)Nc2ccc3ccccc3c2)[nH]1 | C=C1NN=C(S(=O)(=O)Nc2ccc3ccccc3c2)N1 | 1.077 | 1.086 |
| Cc1nnc(S(=O)(=O)Nc2ccc3ccccc3c2)[nH]1 | C=C1N=C(S(=O)(=O)Nc2ccc3ccccc3c2)NN1 | 1.364 | 1.385 |
| Cc1nnc(S(=O)(=O)Nc2ccc3ccccc3c2)[nH]1 | Cc1nc(S(=O)(=O)Nc2ccc3ccccc3c2)n[nH]1 | -0.128 | -0.138 |
| Cc1nnc(S(=O)(=O)Nc2ccc3ccccc3c2)[nH]1 | Cc1n[nH]c(S(=O)(=O)Nc2ccc3ccccc3c2)n1 | -0.205 | -0.204 |
| CC(=O)OCC(CCF)C(F)(F)F | C=C(O)OCC(CCF)C(F)(F)F | 1.164 | 1.170 |
| NC(=O)C1CC(=O)N(N)C1 | NC(O)=C1C=C(O)N(N)C1 | 1.853 | 1.897 |
| NC(=O)C1CC(=O)N(N)C1 | N=C(O)C1CC(=O)N(N)C1 | 0.515 | 0.539 |
| NC(=O)C1CC(=O)N(N)C1 | NC(=O)C1C=C(O)N(N)C1 | 0.935 | 0.988 |
| NC(=O)C1CC(=O)N(N)C1 | NC(O)=C1CC(=O)N(N)C1 | 0.971 | 0.954 |